Computed conformers of C=C(C)[C@H]1C[C@H]1C#CC (isolated molecules, atoms numbered as in the SMILES, hydrogens last, ±0.4 kJ/mol)

conformer: shape, energy above the lowest (kJ/mol)
1: C1-C2-C4-C5 28°, 0.0
2: C1-C2-C4-C5 -115°, 8.2